Calculated effects of one substituent (gas phase, 298.15 K, machine-learned potential, ±2 kJ/mol):

**Bond dissociation enthalpy**

substituent: molecule | product | bond dissociation enthalpy (kJ/mol)
- carbamoyl: NC(=O)c1ccccc1C(F)(F)F | NC(=O)c1cc[c]cc1C(F)(F)F + [H] | 471
- H: FC(F)(F)c1ccccc1 | FC(F)(F)c1c[c]ccc1 + [H] | 474
- phenyl: FC(F)(F)c1ccccc1-c1ccccc1 | FC(F)(F)c1c[c]ccc1-c1ccccc1 + [H] | 475
- methylthio: CSc1ccccc1C(F)(F)F | CSc1cc[c]cc1C(F)(F)F + [H] | 475
- formyl: O=Cc1ccccc1C(F)(F)F | O=Cc1cc[c]cc1C(F)(F)F + [H] | 475
- cyclopropyl: FC(F)(F)c1ccccc1C1CC1 | FC(F)(F)c1c[c]ccc1C1CC1 + [H] | 475
- methoxycarbonyl: COC(=O)c1ccccc1C(F)(F)F | COC(=O)c1cc[c]cc1C(F)(F)F + [H] | 475
- hydroxymethyl: OCc1ccccc1C(F)(F)F | OCc1cc[c]cc1C(F)(F)F + [H] | 475
- ethyl: CCc1ccccc1C(F)(F)F | CCc1cc[c]cc1C(F)(F)F + [H] | 475
- benzyl: FC(F)(F)c1ccccc1Cc1ccccc1 | FC(F)(F)c1c[c]ccc1Cc1ccccc1 + [H] | 475
- isopropyl: CC(C)c1ccccc1C(F)(F)F | CC(C)c1cc[c]cc1C(F)(F)F + [H] | 475
- carboxy: O=C(O)c1ccccc1C(F)(F)F | O=C(O)c1cc[c]cc1C(F)(F)F + [H] | 475
- aminomethyl: NCc1ccccc1C(F)(F)F | NCc1cc[c]cc1C(F)(F)F + [H] | 475
- dimethylamino: CN(C)c1ccccc1C(F)(F)F | CN(C)c1cc[c]cc1C(F)(F)F + [H] | 475
- acetyl: CC(=O)c1ccccc1C(F)(F)F | CC(=O)c1cc[c]cc1C(F)(F)F + [H] | 475
- methyl: Cc1ccccc1C(F)(F)F | Cc1cc[c]cc1C(F)(F)F + [H] | 475
- vinyl: C=Cc1ccccc1C(F)(F)F | C=Cc1cc[c]cc1C(F)(F)F + [H] | 475
- ethynyl: C#Cc1ccccc1C(F)(F)F | C#Cc1cc[c]cc1C(F)(F)F + [H] | 475
- tert-butyl: CC(C)(C)c1ccccc1C(F)(F)F | CC(C)(C)c1cc[c]cc1C(F)(F)F + [H] | 475
- methylsulfonyl: CS(=O)(=O)c1ccccc1C(F)(F)F | CS(=O)(=O)c1cc[c]cc1C(F)(F)F + [H] | 475
- trifluoromethyl: FC(F)(F)c1ccccc1C(F)(F)F | FC(F)(F)c1c[c]ccc1C(F)(F)F + [H] | 476
- cyano: N#Cc1ccccc1C(F)(F)F | N#Cc1cc[c]cc1C(F)(F)F + [H] | 476
- bromo: FC(F)(F)c1ccccc1Br | FC(F)(F)c1c[c]ccc1Br + [H] | 477
- acetoxy: CC(=O)Oc1ccccc1C(F)(F)F | CC(=O)Oc1cc[c]cc1C(F)(F)F + [H] | 477
- chloro: FC(F)(F)c1ccccc1Cl | FC(F)(F)c1c[c]ccc1Cl + [H] | 477
- mercapto: FC(F)(F)c1ccccc1S | FC(F)(F)c1c[c]ccc1S + [H] | 477
- nitro: O=[N+]([O-])c1ccccc1C(F)(F)F | O=[N+]([O-])c1cc[c]cc1C(F)(F)F + [H] | 477
- acetamido: CC(=O)Nc1ccccc1C(F)(F)F | CC(=O)Nc1cc[c]cc1C(F)(F)F + [H] | 477
- fluoro: Fc1ccccc1C(F)(F)F | Fc1cc[c]cc1C(F)(F)F + [H] | 478
- methoxy: COc1ccccc1C(F)(F)F | COc1cc[c]cc1C(F)(F)F + [H] | 478
- amino: Nc1ccccc1C(F)(F)F | Nc1cc[c]cc1C(F)(F)F + [H] | 478
- hydroxy: Oc1ccccc1C(F)(F)F | Oc1cc[c]cc1C(F)(F)F + [H] | 478

- methoxy: COc1ccc2ccc(OC)nc2c1 | COc1[c]cc2ccc(OC)nc2c1 + [H] | 479
- methylthio: COc1ccc2ccc(SC)nc2c1 | COc1[c]cc2ccc(SC)nc2c1 + [H] | 479
- aminomethyl: COc1ccc2ccc(CN)nc2c1 | COc1[c]cc2ccc(CN)nc2c1 + [H] | 479
- acetamido: COc1ccc2ccc(NC(C)=O)nc2c1 | COc1[c]cc2ccc(NC(C)=O)nc2c1 + [H] | 479
- dimethylamino: COc1ccc2ccc(N(C)C)nc2c1 | COc1[c]cc2ccc(N(C)C)nc2c1 + [H] | 479
- carbamoyl: COc1ccc2ccc(C(N)=O)nc2c1 | COc1[c]cc2ccc(C(N)=O)nc2c1 + [H] | 479
- methyl: COc1ccc2ccc(C)nc2c1 | COc1[c]cc2ccc(C)nc2c1 + [H] | 479
- hydroxy: COc1ccc2ccc(O)nc2c1 | COc1[c]cc2ccc(O)nc2c1 + [H] | 479
- amino: COc1ccc2ccc(N)nc2c1 | COc1[c]cc2ccc(N)nc2c1 + [H] | 479
- phenyl: COc1ccc2ccc(-c3ccccc3)nc2c1 | COc1[c]cc2ccc(-c3ccccc3)nc2c1 + [H] | 479
- cyclopropyl: COc1ccc2ccc(C3CC3)nc2c1 | COc1[c]cc2ccc(C3CC3)nc2c1 + [H] | 479
- ethyl: CCc1ccc2ccc(OC)cc2n1 | CCc1ccc2c[c]c(OC)cc2n1 + [H] | 479
- acetyl: COc1ccc2ccc(C(C)=O)nc2c1 | COc1[c]cc2ccc(C(C)=O)nc2c1 + [H] | 479
- hydroxymethyl: COc1ccc2ccc(CO)nc2c1 | COc1[c]cc2ccc(CO)nc2c1 + [H] | 480
- mercapto: COc1ccc2ccc(S)nc2c1 | COc1[c]cc2ccc(S)nc2c1 + [H] | 480
- H: COc1ccc2cccnc2c1 | COc1[c]cc2cccnc2c1 + [H] | 480
- formyl: COc1ccc2ccc(C=O)nc2c1 | COc1[c]cc2ccc(C=O)nc2c1 + [H] | 480
- methoxycarbonyl: COC(=O)c1ccc2ccc(OC)cc2n1 | COC(=O)c1ccc2c[c]c(OC)cc2n1 + [H] | 480
- ethynyl: C#Cc1ccc2ccc(OC)cc2n1 | C#Cc1ccc2c[c]c(OC)cc2n1 + [H] | 480
- fluoro: COc1ccc2ccc(F)nc2c1 | COc1[c]cc2ccc(F)nc2c1 + [H] | 480
- carboxy: COc1ccc2ccc(C(=O)O)nc2c1 | COc1[c]cc2ccc(C(=O)O)nc2c1 + [H] | 480
- chloro: COc1ccc2ccc(Cl)nc2c1 | COc1[c]cc2ccc(Cl)nc2c1 + [H] | 480
- bromo: COc1ccc2ccc(Br)nc2c1 | COc1[c]cc2ccc(Br)nc2c1 + [H] | 480
- methylsulfonyl: COc1ccc2ccc(S(C)(=O)=O)nc2c1 | COc1[c]cc2ccc(S(C)(=O)=O)nc2c1 + [H] | 480
- trifluoromethyl: COc1ccc2ccc(C(F)(F)F)nc2c1 | COc1[c]cc2ccc(C(F)(F)F)nc2c1 + [H] | 480
- tert-butyl: COc1ccc2ccc(C(C)(C)C)nc2c1 | COc1[c]cc2ccc(C(C)(C)C)nc2c1 + [H] | 481
- isopropyl: COc1ccc2ccc(C(C)C)nc2c1 | COc1[c]cc2ccc(C(C)C)nc2c1 + [H] | 481
- vinyl: C=Cc1ccc2ccc(OC)cc2n1 | C=Cc1ccc2c[c]c(OC)cc2n1 + [H] | 481
- acetoxy: COc1ccc2ccc(OC(C)=O)nc2c1 | COc1[c]cc2ccc(OC(C)=O)nc2c1 + [H] | 481
- cyano: COc1ccc2ccc(C#N)nc2c1 | COc1[c]cc2ccc(C#N)nc2c1 + [H] | 482
- nitro: COc1ccc2ccc([N+](=O)[O-])nc2c1 | COc1[c]cc2ccc([N+](=O)[O-])nc2c1 + [H] | 482

**Deprotonation enthalpy**

substituent: molecule | product | deprotonation enthalpy (kJ/mol)
- carboxy: NC(C=O)C(=O)NCC(=O)O | NC(C=O)C(=O)[N-]CC(=O)O | 1385
- methylsulfonyl: CS(=O)(=O)CNC(=O)C(N)C=O | CS(=O)(=O)C[N-]C(=O)C(N)C=O | 1394
- nitro: NC(C=O)C(=O)NC[N+](=O)[O-] | NC(C=O)C(=O)[N-]C[N+](=O)[O-] | 1401
- cyano: N#CCNC(=O)C(N)C=O | N#CC[N-]C(=O)C(N)C=O | 1402
- bromo: NC(C=O)C(=O)NCBr | NC(C=O)C(=O)[N-]CBr | 1411
- trifluoromethoxy: NC(C=O)C(=O)NCOC(F)(F)F | NC(C=O)C(=O)[N-]COC(F)(F)F | 1415
- trifluoromethyl: NC(C=O)C(=O)NCC(F)(F)F | NC(C=O)C(=O)[N-]CC(F)(F)F | 1418
- carbamoyl: NC(=O)CNC(=O)C(N)C=O | NC(=O)C[N-]C(=O)C(N)C=O | 1424
- chloro: NC(C=O)C(=O)NCCl | NC(C=O)C(=O)[N-]CCl | 1428
- formyl: NC(C=O)C(=O)NCC=O | NC(C=O)C(=O)[N-]CC=O | 1428
- acetyl: CC(=O)CNC(=O)C(N)C=O | CC(=O)C[N-]C(=O)C(N)C=O | 1429
- acetamido: CC(=O)NCNC(=O)C(N)C=O | CC(=O)NC[N-]C(=O)C(N)C=O | 1430
- fluoro: NC(C=O)C(=O)NCF | NC(C=O)C(=O)[N-]CF | 1435
- methylthio: CSCNC(=O)C(N)C=O | CSC[N-]C(=O)C(N)C=O | 1438
- ethynyl: C#CCNC(=O)C(N)C=O | C#CC[N-]C(=O)C(N)C=O | 1439
- acetoxy: CC(=O)OCNC(=O)C(N)C=O | CC(=O)OC[N-]C(=O)C(N)C=O | 1441
- hydroxymethyl: NC(C=O)C(=O)NCCO | NC(C=O)C(=O)[N-]CCO | 1445
- mercapto: NC(C=O)C(=O)NCS | NC(C=O)C(=O)[N-]CS | 1447
- aminomethyl: NCCNC(=O)C(N)C=O | NCC[N-]C(=O)C(N)C=O | 1448
- methoxycarbonyl: COC(=O)CNC(=O)C(N)C=O | COC(=O)C[N-]C(=O)C(N)C=O | 1449
- 4-methylphenyl: Cc1ccc(CNC(=O)C(N)C=O)cc1 | Cc1ccc(C[N-]C(=O)C(N)C=O)cc1 | 1450
- hydroxy: NC(C=O)C(=O)NCO | NC(C=O)C(=O)[N-]CO | 1451
- phenyl: NC(C=O)C(=O)NCc1ccccc1 | NC(C=O)C(=O)[N-]Cc1ccccc1 | 1452
- benzyl: NC(C=O)C(=O)NCCc1ccccc1 | NC(C=O)C(=O)[N-]CCc1ccccc1 | 1454
- vinyl: C=CCNC(=O)C(N)C=O | C=CC[N-]C(=O)C(N)C=O | 1454
- amino: NCNC(=O)C(N)C=O | NC[N-]C(=O)C(N)C=O | 1456
- tert-butyl: CC(C)(C)CNC(=O)C(N)C=O | CC(C)(C)C[N-]C(=O)C(N)C=O | 1457
- cyclopropyl: NC(C=O)C(=O)NCC1CC1 | NC(C=O)C(=O)[N-]CC1CC1 | 1458
- dimethylamino: CN(C)CNC(=O)C(N)C=O | CN(C)C[N-]C(=O)C(N)C=O | 1459
- ethyl: CCCNC(=O)C(N)C=O | CCC[N-]C(=O)C(N)C=O | 1462
- methyl: CCNC(=O)C(N)C=O | CC[N-]C(=O)C(N)C=O | 1463
- H: CNC(=O)C(N)C=O | C[N-]C(=O)C(N)C=O | 1466
- methoxy: COCNC(=O)C(N)C=O | COC[N-]C(=O)C(N)C=O | 1469
- isopropyl: CC(C)CNC(=O)C(N)C=O | CC(C)C[N-]C(=O)C(N)C=O | 1479